## Computed bond dissociation enthalpy by substituent (isolated molecules, 298.15 K, machine-learned potential, ±0.6 kcal/mol)

substituent: molecule | product | bond dissociation enthalpy (kcal/mol)
- H: CN(C)c1cccnn1 | CN(C)c1[c]ccnn1 + [H] | 108.8
- methylthio: CSc1ccc(N(C)C)nn1 | CSc1c[c]c(N(C)C)nn1 + [H] | 109.0
- acetamido: CC(=O)Nc1ccc(N(C)C)nn1 | CC(=O)Nc1c[c]c(N(C)C)nn1 + [H] | 109.6
- cyano: CN(C)c1ccc(C#N)nn1 | CN(C)c1[c]cc(C#N)nn1 + [H] | 109.6
- trifluoromethyl: CN(C)c1ccc(C(F)(F)F)nn1 | CN(C)c1[c]cc(C(F)(F)F)nn1 + [H] | 109.8